Enthalpies of isomers of C7H9F3 (calculated, isolated molecules, 298.15 K, ±0.8 kJ/mol)

isomer: enthalpy above the lowest of these (kJ/mol)
C/C=C(\C1CC1)C(F)(F)F: 0
C/C=C(/C1CC1)C(F)(F)F: 6